# Computed enthalpies of homolysis (gas phase, 298.15 K, machine-learned potential, ±2 kJ/mol)

## C#CCCCCS(C)(=O)=O

bond: radicals formed, enthalpy of homolysis (kJ/mol)
C-H: [C]#CCCCCS(C)(=O)=O + [H] (hydrogen atom), 555.9
C-C: [C]#C + [CH2]CCCS(C)(=O)=O, 527.3
C-H: C#CCCCCS([CH2])(=O)=O + [H] (hydrogen atom), 438.1
C-H: C#CCCC[CH]S(C)(=O)=O + [H] (hydrogen atom), 418.2
C-H: C#CC[CH]CCS(C)(=O)=O + [H] (hydrogen atom), 417.5
C-H: C#CCC[CH]CS(C)(=O)=O + [H] (hydrogen atom), 412.5
C-C: C#CCC[CH2] + [CH2]S(C)(=O)=O, 390.8
C-C: C#CC[CH2] + [CH2]CS(C)(=O)=O, 376.9
C-H: C#C[CH]CCCS(C)(=O)=O + [H] (hydrogen atom), 371.9
C-C: C#C[CH2] + [CH2]CCS(C)(=O)=O, 332.9
C-S: C#CCCC[CH2] + C[S](=O)=O, 304.8
C-S: C#CCCCC[S](=O)=O + [CH3] (methyl radical), 298.9

## C#CCCCC[Si](C)(C)C

C-H: [C]#CCCCC[Si](C)(C)C + [H] (hydrogen atom), 557.0
C-C: [C]#C + [CH2]CCC[Si](C)(C)C, 524.3
C-H: C#CCCCC[Si]([CH2])(C)C + [H] (hydrogen atom), 423.8
C-H: C#CC[CH]CC[Si](C)(C)C + [H] (hydrogen atom), 417.7
C-H: C#CCCC[CH][Si](C)(C)C + [H] (hydrogen atom), 407.1
C-H: C#CCC[CH]C[Si](C)(C)C + [H] (hydrogen atom), 401.0
C-Si: C#CCCCC[Si](C)C + [CH3] (methyl radical), 388.6
C-Si: C#CCCC[CH2] + C[Si](C)C, 376.1
C-H: C#C[CH]CCC[Si](C)(C)C + [H] (hydrogen atom), 373.1
C-C: C#CC[CH2] + [CH2]C[Si](C)(C)C, 366.1
C-C: C#CCC[CH2] + [CH2][Si](C)(C)C, 361.8
C-C: C#C[CH2] + [CH2]CC[Si](C)(C)C, 330.2

## C#CCCCS(C)(=O)=O

C-H: [C]#CCCCS(C)(=O)=O + [H] (hydrogen atom), 556.8
C-C: [C]#C + [CH2]CCS(C)(=O)=O, 525.3
C-H: C#CCCCS([CH2])(=O)=O + [H] (hydrogen atom), 434.3
C-H: C#CCC[CH]S(C)(=O)=O + [H] (hydrogen atom), 418.8
C-H: C#CC[CH]CS(C)(=O)=O + [H] (hydrogen atom), 411.7
C-C: C#CC[CH2] + [CH2]S(C)(=O)=O, 392.0
C-H: C#C[CH]CCS(C)(=O)=O + [H] (hydrogen atom), 372.4
C-C: C#C[CH2] + [CH2]CS(C)(=O)=O, 326.0
C-S: C#CCC[CH2] + C[S](=O)=O, 302.7
C-S: C#CCCC[S](=O)=O + [CH3] (methyl radical), 298.6

## C#CCCCc1ccccc1

C-H: [C]#CCCCc1ccccc1 + [H] (hydrogen atom), 556.5
C-C: [C]#C + [CH2]CCc1ccccc1, 527.6
C-H: C#CCCCc1cc[c]cc1 + [H] (hydrogen atom), 472.2
C-H: C#CCCCc1c[c]ccc1 + [H] (hydrogen atom), 470.4
C-H: C#CCCCc1[c]cccc1 + [H] (hydrogen atom), 470.1
C-C: C#CCC[CH2] + [c]1ccccc1 (phenyl radical), 433.7
C-H: C#CC[CH]Cc1ccccc1 + [H] (hydrogen atom), 420.5
C-H: C#C[CH]CCc1ccccc1 + [H] (hydrogen atom), 376.1
C-H: C#CCC[CH]c1ccccc1 + [H] (hydrogen atom), 372.2
C-C: C#C[CH2] + [CH2]Cc1ccccc1, 334.5
C-C: C#CC[CH2] + [CH2]c1ccccc1 (benzyl radical), 331.1

## C(CC1CC1)CC1CC1

C-H: [CH]1CC1CCCC1CC1 + [H] (hydrogen atom), 454.7
C-H: C(C[C]1CC1)CC1CC1 + [H] (hydrogen atom), 444.3
C-H: [CH](CC1CC1)CC1CC1 + [H] (hydrogen atom), 415.5
C-C: [CH2]CCC1CC1 + [CH]1CC1, 410.9
C-H: [CH](CCC1CC1)C1CC1 + [H] (hydrogen atom), 406.4
C-C: [CH2]CC1CC1 + [CH2]C1CC1, 360.9

## C1CC(CCCC2CCC2)C1

C-H: [CH]1CCC1CCCC1CCC1 + [H] (hydrogen atom), 419.8
C-H: [CH]1CC(CCCC2CCC2)C1 + [H] (hydrogen atom), 418.1
C-H: C1C[C](CCCC2CCC2)C1 + [H] (hydrogen atom), 411.9
C-C: [CH]1CCC1 + [CH2]CCC1CCC1, 377.3
C-C: [CH2]C1CCC1 + [CH2]CC1CCC1, 369.2

## C=C(C)CCC

C-H: [CH]=C(C)CCC + [H] (hydrogen atom), 467.6
C-H: [CH2]CCC(=C)C + [H] (hydrogen atom), 423.5
C-C: C=[C]CCC + [CH3] (methyl radical), 413.8
C-H: C=C(C)C[CH]C + [H] (hydrogen atom), 412.7
C-C: C=[C]C + [CH2]CC, 410.2
C-C: [CH2]CC(=C)C + [CH3] (methyl radical), 374.4
C-H: [CH2]C(=C)CCC + [H] (hydrogen atom), 369.9
C-H: C=C(C)[CH]CC + [H] (hydrogen atom), 364.0
C-C: [CH2]C(=C)C + [CH2]C (ethyl radical), 315.5

## C=C(C)CCCC(N)=O

C-H: [CH]=C(C)CCCC(N)=O + [H] (hydrogen atom), 468.4
N-H: C=C(C)CCCC([NH])=O + [H] (hydrogen atom), 467.1
C-C: C=[C]C + [CH2]CCC(N)=O, 415.2
C-C: C=[C]CCCC(N)=O + [CH3] (methyl radical), 414.8
C-H: C=C(C)C[CH]CC(N)=O + [H] (hydrogen atom), 414.5
C-N: C=C(C)CCC[C]=O + [NH2] (amino radical), 413.7
C-H: C=C(C)CC[CH]C(N)=O + [H] (hydrogen atom), 394.0
C-H: [CH2]C(=C)CCCC(N)=O + [H] (hydrogen atom), 370.4
C-C: [CH2]CCC(=C)C + N[C]=O, 368.5
C-H: C=C(C)[CH]CCC(N)=O + [H] (hydrogen atom), 366.7
C-C: [CH2]CC(=C)C + [CH2]C(N)=O, 364.7
C-C: [CH2]C(=C)C + [CH2]CC(N)=O, 322.4